## Calculated effects of one substituent (gas phase, 298.15 K, from a machine-learned potential, ±2 kJ/mol)

### Addition of hydrogen cyanide to the carbonyl group with C#N

| substituent | molecule | product | reaction enthalpy (kJ/mol) |
| --- | --- | --- | --- |
| isopropenyl | C=C(C)C(=O)C(=O)NC(C)=O | C=C(C)C(O)(C#N)C(=O)NC(C)=O | -46 |
| cyclobutyl | CC(=O)NC(=O)C(=O)C1CCC1 | CC(=O)NC(=O)C(O)(C#N)C1CCC1 | -44 |
| H | CC(=O)NC(=O)C=O | CC(=O)NC(=O)C(O)C#N | -58 |
| carboxy | CC(=O)NC(=O)C(=O)C(=O)O | CC(=O)NC(=O)C(O)(C#N)C(=O)O | -72 |
| 4-aminophenyl | CC(=O)NC(=O)C(=O)c1ccc(N)cc1 | CC(=O)NC(=O)C(O)(C#N)c1ccc(N)cc1 | -34 |

### Bond dissociation enthalpy

| substituent | molecule | product | bond dissociation enthalpy (kJ/mol) |
| --- | --- | --- | --- |
| isopropenyl | C#CCc1ccc(C(=C)C)cc1 | C#CCc1c[c]c(C(=C)C)cc1 + [H] | 465 |
| fluoro | C#CCc1ccc(F)cc1 | C#CCc1c[c]c(F)cc1 + [H] | 479 |
| trimethylsilyl | C#CCc1ccc([Si](C)(C)C)cc1 | C#CCc1c[c]c([Si](C)(C)C)cc1 + [H] | 463 |
| amino | C#CCc1ccc(N)cc1 | C#CCc1c[c]c(N)cc1 + [H] | 474 |
| allyl | C#CCc1ccc(CC=C)cc1 | C#CCc1c[c]c(CC=C)cc1 + [H] | 472 |